Reaction enthalpies from bond strengths (calculated, isolated molecules, 298.15 K, bond dissociation enthalpies in kcal/mol, from a machine-learned potential, ±0.5 kcal/mol)

CCCC(=O)NC + methane (C) -> ethane (CC) + CCC(=O)NC
Broken: C-C in CCCC(=O)NC 89.7, C-H in methane (C) 104.7
Formed: C-C in ethane (CC) 90.0, C-H in CCC(=O)NC 101.2
ΔH = 194.4 - 191.2 = 3.2 kcal/mol